**Conformers (calculated, gas phase, atoms numbered as in the SMILES, hydrogens last, machine-learned potential, ±0.1 kcal/mol)**

**CCOc1cnncc1CC**

{"conformer": "1", "shape": "C1-C2-O3-C4 179°; C2-O3-C4-C5 1°; C8-C9-C10-C11 101°", "relative_energy_kcal_per_mol": 0.00}
{"conformer": "2", "shape": "C1-C2-O3-C4 180°; C2-O3-C4-C5 0°; C8-C9-C10-C11 -1°", "relative_energy_kcal_per_mol": 0.60}
{"conformer": "3", "shape": "C1-C2-O3-C4 79°; C2-O3-C4-C5 2°; C8-C9-C10-C11 -102°", "relative_energy_kcal_per_mol": 1.01}
{"conformer": "4", "shape": "C1-C2-O3-C4 78°; C2-O3-C4-C5 3°; C8-C9-C10-C11 103°", "relative_energy_kcal_per_mol": 1.05}
{"conformer": "5", "shape": "C1-C2-O3-C4 79°; C2-O3-C4-C5 2°; C8-C9-C10-C11 1°", "relative_energy_kcal_per_mol": 1.62}

**CCOc1cnnn1P(C)C**

{"conformer": "1", "shape": "C1-C2-O3-C4 -180°; C2-O3-C4-C5 0°; N7-N8-P9-C10 50°", "relative_energy_kcal_per_mol": 0.00}
{"conformer": "2", "shape": "C1-C2-O3-C4 78°; C2-O3-C4-C5 6°; N7-N8-P9-C10 51°", "relative_energy_kcal_per_mol": 0.86}
{"conformer": "3", "shape": "C1-C2-O3-C4 -180°; C2-O3-C4-C5 0°; N7-N8-P9-C10 130°", "relative_energy_kcal_per_mol": 1.02}
{"conformer": "4", "shape": "C1-C2-O3-C4 79°; C2-O3-C4-C5 5°; N7-N8-P9-C10 130°", "relative_energy_kcal_per_mol": 1.91}

**CCOc1cnnnc1**

{"conformer": "1", "shape": "C1-C2-O3-C4 -180°; C2-O3-C4-C5 180°", "relative_energy_kcal_per_mol": 0.00}
{"conformer": "2", "shape": "C1-C2-O3-C4 79°; C2-O3-C4-C5 1°", "relative_energy_kcal_per_mol": 0.97}

**CCOc1cnnnc1C#CN(C(C)=O)[C@@H](O)[C@@H]1OCCCS1**

{"conformer": "1", "shape": "C1-C2-O3-C4 79°; C2-O3-C4-C5 3°; C11-N12-C13-C14 -1°; C11-N12-C16-O17 128°; N12-C16-O17-H34 66°; C16 on C18 axial; hydrogen bond O17-H···O15 2.11 Å", "relative_energy_kcal_per_mol": 0.00}
{"conformer": "2", "shape": "C1-C2-O3-C4 168°; C2-O3-C4-C5 113°; C11-N12-C13-C14 -2°; C11-N12-C16-O17 140°; N12-C16-O17-H34 53°; C16 on C18 equatorial; hydrogen bond O17-H···O15 1.92 Å", "relative_energy_kcal_per_mol": 2.32}
{"conformer": "3", "shape": "C1-C2-O3-C4 -158°; C2-O3-C4-C5 156°; C11-N12-C13-C14 -1°; C11-N12-C16-O17 -116°; N12-C16-O17-H34 -68°; C16 on C18 equatorial; hydrogen bond O17-H···O15 2.13 Å", "relative_energy_kcal_per_mol": 2.62}
{"conformer": "4", "shape": "C1-C2-O3-C4 -179°; C2-O3-C4-C5 -1°; C11-N12-C13-C14 1°; C11-N12-C16-O17 148°; N12-C16-O17-H34 42°; hydrogen bond O17-H···O15 1.81 Å", "relative_energy_kcal_per_mol": 3.06}
{"conformer": "5", "shape": "C1-C2-O3-C4 -179°; C2-O3-C4-C5 -1°; C11-N12-C13-C14 179°; C11-N12-C16-O17 -45°; N12-C16-O17-H34 74°", "relative_energy_kcal_per_mol": 3.93}

**CCOc1cnnnc1NC(=O)Nc1ncc[nH]1**

{"conformer": "1", "shape": "C1-C2-O3-C4 180°; C2-O3-C4-C5 0°; N8-C9-N10-C11 0°; C9-N10-C11-O12 180°; N10-C11-N13-C14 180°; hydrogen bond N13-H···N8 1.93 Å; hydrogen bond N18-H···O12 2.06 Å", "relative_energy_kcal_per_mol": 0.00}
{"conformer": "2", "shape": "C1-C2-O3-C4 79°; C2-O3-C4-C5 3°; N8-C9-N10-C11 -2°; C9-N10-C11-O12 -179°; N10-C11-N13-C14 -179°; hydrogen bond N13-H···N8 1.93 Å; hydrogen bond N18-H···O12 2.05 Å", "relative_energy_kcal_per_mol": 1.00}
{"conformer": "3", "shape": "C1-C2-O3-C4 175°; C2-O3-C4-C5 6°; N8-C9-N10-C11 -132°; C9-N10-C11-O12 153°; N10-C11-N13-C14 -177°; hydrogen bond N18-H···O12 2.08 Å", "relative_energy_kcal_per_mol": 5.93}

**CCOc1cnnnc1Oc1cncnc1**

{"conformer": "1", "shape": "C1-C2-O3-C4 179°; C2-O3-C4-C5 0°; N8-C9-O10-C11 4°; C9-O10-C11-C12 -121°", "relative_energy_kcal_per_mol": 0.00}
{"conformer": "2", "shape": "C1-C2-O3-C4 79°; C2-O3-C4-C5 2°; N8-C9-O10-C11 3°; C9-O10-C11-C12 65°", "relative_energy_kcal_per_mol": 1.04}
{"conformer": "3", "shape": "C1-C2-O3-C4 174°; C2-O3-C4-C5 -175°; N8-C9-O10-C11 4°; C9-O10-C11-C12 -120°", "relative_energy_kcal_per_mol": 2.76}